**Weakest bonds, calculated (isolated molecules, 298.15 K, from a machine-learned potential, ±0.5 kcal/mol)**

molecule           weakest bond  bond dissociation enthalpy (kcal/mol)
COOC(=O)Cc1ccncc1  O-O           37.2